Geometry and vibrations of C=C[C@H](C[C@H](C=C)C(=O)O)c1cccs1, C12H14O2S, calculated (isolated molecules, Å, at the energy minimum):

Harmonic vibrations (cm^-1): 20, 31, 35, 56, 80, 96, 105, 147, 186, 203, 223, 264, 310, 344, 396, 425, 479, 515, 538, 564, 601, 608, 638, 664, 702, 710, 715, 764, 785, 843, 858, 877, 914, 933, 941, 946, 957, 987, 1022, 1024, 1031, 1057, 1079, 1098, 1109, 1146, 1179, 1204, 1229, 1260, 1272, 1302, 1314, 1322, 1333, 1353, 1383, 1401, 1407, 1457, 1468, 1482, 1497, 1576, 1688, 1694, 1812, 3027, 3036, 3078, 3091, 3144, 3148, 3160, 3168, 3205, 3222, 3238, 3244, 3254, 3764
Zero-point energy: 146.4 kcal/mol
Entropy at 298.15 K (vibrations below 60 cm^-1 counted as 60): 526.8 J/(mol K)
Rotational constants (GHz): 0.685, 0.382, 0.347

29
C12H14O2S
C 0.7889 0.3610 -0.9155
H 3.6728 -2.2394 -0.7855
C 1.5528 -0.1333 0.3276
H -3.2627 -1.6924 2.4743
H -1.4971 1.8834 -3.8204
H 0.7555 -0.4442 -1.6536
C 2.8764 -0.6735 -0.1589
H 1.4247 1.7832 3.2301
C 1.7715 0.9656 1.3223
S -1.7393 -1.7696 -0.7818
C 1.2470 0.9663 2.5460
H -1.9763 0.5527 1.9481
O 2.8067 -1.9911 -0.4375
C -1.4474 -0.2822 0.0385
H -3.0698 -3.3822 0.4725
C -2.6468 -2.3938 0.5305
H -0.5774 1.6072 0.1597
H 1.3439 1.1903 -1.3591
C -0.6341 0.8149 -0.5935
C -1.3614 1.3747 -1.7900
C -0.8862 1.4712 -3.0306
H -2.3731 1.7078 -1.5857
H 0.9941 -0.9507 0.7844
O 3.8749 -0.0254 -0.3339
H 0.6306 0.1468 2.8923
H 2.3947 1.7882 0.9916
C -2.0405 -0.2862 1.2705
C -2.7318 -1.4974 1.5554
H 0.1097 1.1479 -3.2977